Reaction thermochemistry, calculated (isolated molecules, 298.15 K, ±0.03 eV)

reaction                                                                  type                                       reaction enthalpy (eV)  ΔG (eV)
O=C(O)CCl + CO -> COC(=O)CCl + O                                          esterification with methanol               -0.226                  -0.174
O=C(O)CCl + CN -> CNC(=O)CCl + O                                          condensation of the acid with methylamine  -0.459                  -0.433
O=C(O)COC(F)(F)F -> COC(F)(F)F + O=C=O                                    loss of carbon dioxide                     -0.464                  -0.930
O=C(O)COC(F)(F)F + ClCl -> O=C(O)C(Cl)OC(F)(F)F + Cl                      chlorination of a saturated carbon         -1.012                  -0.986
O=C(O)Cc1ccncc1 + CO -> COC(=O)Cc1ccncc1 + O                              esterification with methanol               -0.230                  -0.174
O=C(O)Cc1ccncc1 + C -> CCc1ccncc1 + O=CO                                  exchange of groups with methane            0.328                   0.242
C#CCC(=O)OC(=O)CC(C)(C)C + C -> C#CCC + CC(C)(C)CC(=O)OC=O                exchange of groups with methane            0.231                   0.103
C#CCC(=O)OC(=O)CC(C)(C)C + [H][H] -> C=CCC(=O)OC(=O)CC(C)(C)C             hydrogenation of the C#C bond to C=C       -1.793                  -1.419
C#CCC(=O)OC(=O)CC(N)=O + ClCl -> C#CC(Cl)C(=O)OC(=O)CC(N)=O + Cl          chlorination of a saturated carbon         -0.929                  -0.924
C#CCC(=O)OC(=O)CC(N)=O + O -> C#CCC(=O)OC(=O)CC(=O)O + N                  hydrolysis of the C(=O)-N bond             0.086                   0.093
C#CCC(=O)OC(=O)CCC(=O)O + CN -> C#CCC(=O)OC(=O)CCC(=O)NC + O              condensation of the acid with methylamine  -0.316                  -0.271
C#CCC(=O)OC(=O)CCC(=O)O + C -> C#CCC(=O)OC(C)=O + CCC(=O)O                exchange of groups with methane            0.100                   -0.045
C#CCC(=O)OC(=O)C[Si](C)(C)C + C -> C#CCC + C[Si](C)(C)CC(=O)OC=O          exchange of groups with methane            0.172                   0.053
C#CCC(=O)OC(=O)C[Si](C)(C)C + ClCl -> C#CCC(=O)OC(=O)C[Si](C)(C)CCl + Cl  chlorination of a saturated carbon         -1.124                  -1.089
C#CCCC(=O)OC(=O)CC#N + C -> C#CCCC(=O)OC(C)=O + CC#N                      exchange of groups with methane            -0.117                  -0.175
C#CCCC(=O)OC(=O)CC#N + C -> C#CCCC + N#CCC(=O)OC=O                        exchange of groups with methane            0.392                   0.278
C#CCCC(=O)OC(=O)CCC(C)=O + ClCl -> C#CCCC(=O)OC(=O)CC(Cl)C(C)=O + Cl      chlorination of a saturated carbon         -1.160                  -1.085
C#CCCC(=O)OC(=O)CCC(C)=O + [H][H] -> C=CCCC(=O)OC(=O)CCC(C)=O             hydrogenation of the C#C bond to C=C       -1.755                  -1.321
C#CCCC(=O)OC(=O)CCCl + C -> C#CC + CCC(=O)OC(=O)CCCl                      exchange of groups with methane            0.033                   -0.039
C#CCCC(=O)OC(=O)CCCl + O -> C#CCCC(=O)OC(=O)CCO + Cl                      exchange of chlorine for hydroxyl          0.134                   0.154
C#CCCC(=O)OC(=O)Cc1ccncc1 + O -> C#CCCC(=O)O + O=C(O)Cc1ccncc1            hydrolysis of the C(=O)-O bond             -0.390                  -0.526
C#CCCC(=O)OC(=O)Cc1ccncc1 + [H][H] -> C=CCCC(=O)OC(=O)Cc1ccncc1           hydrogenation of the C#C bond to C=C       -1.746                  -1.353
C=C(C)CC(=O)OC(=O)CCC#N + [H][H] -> CC(C)CC(=O)OC(=O)CCC#N                hydrogenation of the C=C bond              -1.277                  -0.892
C=C(C)CC(=O)OC(=O)CCC#N + C -> C=C(C)CC + N#CCCC(=O)OC=O                  exchange of groups with methane            0.330                   0.210